Computed effects of one substituent (gas phase, 298.15 K, machine-learned potential, ±0.02 eV)

Bond dissociation enthalpy

substituent	molecule	product	bond dissociation enthalpy (eV)
vinyl	C=CCC(=O)CC(=O)OC	[CH2]C=C + COC(=O)C[C]=O	3.032
phenyl	COC(=O)CC(=O)Cc1ccccc1	COC(=O)C[C]=O + [CH2]c1ccccc1	3.186
peroxycarboxy	COC(=O)CC(=O)CC(=O)OO	COC(=O)C[C]=O + [CH2]C(=O)OO	3.458
cyclopropyl	COC(=O)CC(=O)CC1CC1	COC(=O)C[C]=O + [CH2]C1CC1	3.559
hydroxy	COC(=O)CC(=O)CO	COC(=O)C[C]=O + [CH2]O	3.606
acetoxy	COC(=O)CC(=O)COC(C)=O	COC(=O)C[C]=O + [CH2]OC(C)=O	3.635
fluoro	COC(=O)CC(=O)CF	COC(=O)C[C]=O + [CH2]F	3.668
ethyl	CCCC(=O)CC(=O)OC	[CH2]CC + COC(=O)C[C]=O	3.686

Proton affinity

substituent	molecule	product	proton affinity (eV)
cyanomethyl	N#CCC(O)C(=O)C[N+](=O)[O-]	N#CCC(O)C(=[OH+])C[N+](=O)[O-]	7.775
H	O=C(CO)C[N+](=O)[O-]	O=[N+]([O-])CC(=[OH+])CO	7.993
ethynyl	C#CC(O)C(=O)C[N+](=O)[O-]	C#CC(O)C(=[OH+])C[N+](=O)[O-]	8.017
cyclobutyl	O=C(C[N+](=O)[O-])C(O)C1CCC1	O=[N+]([O-])CC(=[OH+])C(O)C1CCC1	8.279
isopropenyl	C=C(C)C(O)C(=O)C[N+](=O)[O-]	C=C(C)C(O)C(=[OH+])C[N+](=O)[O-]	8.374
4-methoxyphenyl	COc1ccc(C(O)C(=O)C[N+](=O)[O-])cc1	COc1ccc(C(O)C(=[OH+])C[N+](=O)[O-])cc1	8.548
2-hydroxyethyl	O=C(C[N+](=O)[O-])C(O)CCO	O=[N+]([O-])CC(=[OH+])C(O)CCO	8.614